Enthalpies of isomers, calculated (isolated molecules, 298.15 K)

C7H10OS (±0.018 eV):

| isomer | ΔH relative to the lowest isomer listed (eV) |
| --- | --- |
| CC(=O)/C(=C\S)C1CC1 | 0.000 |
| CSCC=C=CC(C)=O | 0.324 |
| C#CCCC(=O)CSC | 0.539 |
| C#CC[C@H](C=O)CSC | 0.827 |
| C=CC=C=CC[S@](C)=O | 1.561 |

C12H14N2O3 (±0.012 eV):

| isomer | ΔH relative to the lowest isomer listed (eV) |
| --- | --- |
| COC[C@H]1C(=O)NC(=O)[C@@H]1c1ccc(N)cc1 | 0.000 |
| COC[C@H]1C(=O)NC(=O)[C@H]1c1ccc(N)cc1 | 0.029 |

C6H15N3O (±0.02 eV):

| isomer | ΔH relative to the lowest isomer listed (eV) |
| --- | --- |
| CC(=O)NC[C@H](N)CCN | 0.000 |
| CN(CCN)C(=O)CCN | 0.426 |
| CN(C)CNC(=O)CCN | 0.450 |
| CN(C)CC(=O)NCCN | 0.540 |

C9H19N3O (±0.02 eV):

| isomer | ΔH relative to the lowest isomer listed (eV) |
| --- | --- |
| NCCC(=O)N1CCCCCNC1 | 0.000 |
| CN(C)[C@]12CCCO[C@H]1NCNC2 | 0.931 |
| C[C@H](/C=N/O)[C@@H]1CCCC[C@@H]1NN | 2.229 |

C8H8N4O (±0.02 eV):

| isomer | ΔH relative to the lowest isomer listed (eV) |
| --- | --- |
| CC(=O)Nc1ccc2nc[nH]c2n1 | 0.000 |
| CCOc1cnnc2nccnc12 | 2.817 |

C15H12N2O (±0.03 eV):

| isomer | ΔH relative to the lowest isomer listed (eV) |
| --- | --- |
| NC(=O)c1c[nH]c2cc(-c3ccccc3)ccc12 | 0.000 |
| NC(=O)c1ccc2c(-c3ccccc3)c[nH]c2c1 | 0.015 |
| c1ccc(Oc2cc(-c3ccccc3)[nH]n2)cc1 | 1.814 |